**Computed reaction enthalpies from bond strengths (isolated molecules, 298.15 K, bond dissociation enthalpies in kJ/mol, machine-learned potential, ±2 kJ/mol)**

CCC1CC(C(C)=O)CCC1=O + hydrogen chloride (Cl) → chloroethane (CCCl) + CC(=O)C1CCC(=O)CC1
Broken: C-C in CCC1CC(C(C)=O)CCC1=O 341, Cl-H in hydrogen chloride (Cl) 431
Formed: C-Cl in chloroethane (CCCl) 354, C-H in CC(=O)C1CCC(=O)CC1 387
ΔH = 772 - 741 = 31 kJ/mol